## Geometry (calculated, isolated molecules, Å, at the energy minimum)

### CC(C)[C@H]1CC[C@@H](C(C)C)C1, C11H22

33
CC(C)[C@H]1CC[C@@H](C(C)C)C1 C11H22
H 0.9895 -2.4314 -1.0443
C 0.4011 0.2455 -0.4655
H -1.4567 -0.6511 -1.0148
H -1.0835 -3.6990 -0.5246
H -1.1034 1.4742 0.4210
C -0.1685 0.9945 0.7384
H 0.3378 -0.2810 2.4062
C -0.4995 -0.9826 -0.5919
C -0.7272 -1.4043 0.8720
H 0.6774 -2.4138 -3.5293
H -0.8537 3.2080 2.2471
H 1.6405 2.7016 -0.5602
H 0.1943 3.6054 -0.1081
H -1.3701 0.1033 2.3428
C 0.0895 2.7371 2.5329
C 0.3128 -1.6030 -2.8983
H 1.6601 1.5836 1.6485
C -0.9165 -3.2834 -1.5174
C 1.0975 3.1301 0.2808
H -0.0020 -2.1758 1.1409
C -0.5053 -0.1373 1.7265
H -0.6056 -1.2186 -3.3476
H 1.0542 -0.8056 -2.9144
C 0.7364 2.0757 1.3209
H -0.5297 -4.0787 -2.1550
H 0.4269 0.8504 -1.3704
H 1.7200 3.9096 0.7204
H 0.7360 3.5113 2.9464
H -0.1212 2.0171 3.3225
H 1.4277 -0.0741 -0.2450
C 0.0411 -2.0974 -1.4821
H -1.8839 -2.9746 -1.9196
H -1.7159 -1.8356 1.0213

Rotational constants (GHz): 2.218, 0.548, 0.459

### CC(C)[C@H]1CC[C@H](C=O)C1, C9H16O

26
CC(C)[C@H]1CC[C@H](C=O)C1 C9H16O
H 0.5537 -1.0240 -0.1805
H 2.1218 1.2917 -2.6769
H 1.8936 0.5120 1.1729
H 0.6384 -0.7380 2.7653
H -1.7284 0.9545 0.1967
H 2.3760 -0.1997 -1.7725
C 0.8188 0.6715 1.1142
C -1.2572 -0.4519 1.7845
H -1.3486 0.0094 -2.4526
O -0.5298 -2.7070 2.2846
H 0.0723 -1.0110 -2.6831
C 0.0778 0.0862 2.3277
C 0.1789 0.0053 -0.1072
H 0.6491 1.7501 1.0472
C -1.2958 -0.0442 0.2975
C -1.3748 -1.9544 1.8661
H -0.0571 0.5286 -3.5312
H -0.0781 0.8301 3.1060
C 0.4462 0.7121 -1.4325
C -0.2683 0.0223 -2.5894
H -2.1273 -0.0524 2.3110
H 0.0519 1.7313 -1.3409
H -2.3281 -2.3567 1.4725
H 2.4705 1.3585 -0.9508
H -1.8963 -0.7249 -0.3075
C 1.9407 0.8005 -1.7211

Rotational constants (GHz): 2.306, 0.786, 0.710

### CC(C)[C@H]1CC[C@@H](C=O)C1, C9H16O

26
CC(C)[C@H]1CC[C@@H](C=O)C1 C9H16O
H 0.7447 -0.4818 -1.6928
H -2.4750 1.3738 1.3514
O -1.7122 2.4076 -1.4821
H 1.6978 0.8536 1.2672
H -1.9981 3.4775 0.1882
H 0.1416 -1.0114 1.2237
H 2.7443 -1.9467 -1.3031
H -2.0437 -0.7449 0.3833
H 0.5715 -2.9612 -1.9215
H -0.1452 2.7356 1.6578
C -1.7933 2.4964 -0.2816
H 2.3747 -1.9671 0.4205
C 0.1209 -0.3687 0.3345
C 0.7687 0.9662 0.7112
H 2.8352 -0.4566 -0.3677
H 0.9859 1.5342 -0.1989
C -0.3188 1.6676 1.5164
C 2.2760 -1.3821 -0.4969
H -0.9536 -2.2694 -1.3713
C -1.3449 0.0104 0.0294
H 0.1127 -3.0818 -0.2235
H -1.4869 0.1162 -1.0471
H -0.4009 1.2135 2.5046
C -1.5966 1.3692 0.7020
C 0.8063 -1.1190 -0.8033
C 0.0889 -2.4311 -1.1004

Rotational constants (GHz): 2.225, 0.823, 0.735

### CC(C)[C@H]1CC[C@@H](CCO)C1, C10H20O

31
CC(C)[C@H]1CC[C@@H](CCO)C1 C10H20O
C -1.1963 -0.0614 -1.1786
H 0.8438 0.3623 -1.7198
O 0.4707 1.8401 -3.7942
H 0.7846 -3.2800 1.8338
H -0.9544 -2.9899 1.8934
H 1.5693 -1.1177 3.8656
C -0.1342 2.2485 -1.5323
H -1.3134 -0.5095 -2.1645
H 1.0721 -1.3887 0.1659
H 0.7887 2.8154 -1.3902
H 0.2062 1.9230 -4.7110
C 0.2683 -1.2033 2.1356
H -0.9011 2.7117 -0.9036
H 1.7495 0.2581 2.7778
H -1.8820 -1.0323 0.6488
C 1.5752 -0.8160 2.8178
C 0.0690 0.8082 -1.0916
H -1.0901 -2.1380 -0.4548
H -0.0036 -2.9591 3.3781
C -0.5617 2.3827 -2.9775
C -1.0589 -1.1223 -0.0638
C 0.0026 -2.6932 2.3208
H -0.7260 3.4362 -3.2200
H 1.5223 0.9847 0.5370
H -2.0788 0.5592 -1.0034
C 0.4967 0.6585 0.3651
H -1.5002 1.8453 -3.1435
H 2.4184 -1.3126 2.3326
C 0.2702 -0.8242 0.6581
H -0.5476 -0.6460 2.6116
H -0.1593 1.2602 1.0067

Rotational constants (GHz): 2.634, 0.466, 0.429